Enthalpies of homolysis of COC(=O)N1CCC(N)C1, calculated (isolated molecules, 298.15 K, machine-learned potential, ±0.5 kcal/mol)

bond: radicals formed | enthalpy of homolysis (kcal/mol)
- C-O: [CH3] + NC1CCN(C([O])=O)C1 | 86.0
- C-N: COC(=O)N1C[CH]CC1 + [NH2] | 86.1
- C-H: COC(=O)N1CC[C](N)C1 + [H] | 92.2
- C-H: COC(=O)N1[CH]CC(N)C1 + [H] | 92.6
- C-H: COC(=O)N1[CH]C(N)CC1 + [H] | 92.7
- C-N: CO[C]=O + NC1CC[N]C1 | 96.4
- C-H: [CH2]OC(=O)N1CCC(N)C1 + [H] | 98.8
- C-O: C[O] + NC1CCN([C]=O)C1 | 99.0
- C-H: COC(=O)N1C[CH]C(N)C1 + [H] | 99.6
- N-H: COC(=O)N1CCC([NH])C1 + [H] | 101.3